Acidities (computed, gas phase, 298.15 K, ±0.5 kcal/mol)

N#CC1CC(CO)CO1:

{"ion_formed": "N#CC1CC(C[O-])CO1", "atom": "O", "deprotonation_enthalpy_kcal_per_mol": 361.9}
{"ion_formed": "N#C[C-]1CC(CO)CO1", "atom": "C", "deprotonation_enthalpy_kcal_per_mol": 369.8}

N#CC1CC(Cl)CO1:

{"ion_formed": "N#C[C-]1CC(Cl)CO1", "atom": "C", "deprotonation_enthalpy_kcal_per_mol": 366.7}

N#CC1CC(N)CO1:

{"ion_formed": "N#C[C-]1CC(N)CO1", "atom": "C", "deprotonation_enthalpy_kcal_per_mol": 372.5}
{"ion_formed": "N#CC1CC([NH-])CO1", "atom": "N", "deprotonation_enthalpy_kcal_per_mol": 378.2}

N#CC1CC(O)CO1:

{"ion_formed": "N#CC1CC([O-])CO1", "atom": "O", "deprotonation_enthalpy_kcal_per_mol": 357.5}
{"ion_formed": "N#C[C-]1CC(O)CO1", "atom": "C", "deprotonation_enthalpy_kcal_per_mol": 370.9}

N#CC1COC(Br)C1:

{"ion_formed": "N#C[C-]1COC(Br)C1", "atom": "C", "deprotonation_enthalpy_kcal_per_mol": 358.3}